**Reaction enthalpies from bond strengths (calculated, gas phase, 298.15 K, bond dissociation enthalpies in kJ/mol, ±2 kJ/mol)**

CC(=O)ON1CCC([N+](=O)[O-])C1 + Br (hydrogen bromide) -> CC(=O)Br + O=[N+]([O-])C1CCN(O)C1
Broken: C-O in CC(=O)ON1CCC([N+](=O)[O-])C1 280.1, Br-H in Br (hydrogen bromide) 364.7
Formed: C-Br in CC(=O)Br 290.0, O-H in O=[N+]([O-])C1CCN(O)C1 318.1
ΔH = 644.8 - 608.1 = 36.7 kJ/mol